Conformers, calculated (isolated molecules, atoms numbered as in the SMILES, hydrogens last, ±0.4 kJ/mol)

CN(c1ccccc1)[C@@H]1N[C@@H]2NCC[C@@H]2S1

| conformer | shape | relative energy (kJ/mol) |
| --- | --- | --- |
| 1 | C1-N2-C3-C4 -19°; C1-N2-C9-N10 45° | 0.00 |
| 2 | C1-N2-C3-C4 61°; C1-N2-C9-N10 53° | 0.73 |
| 3 | C1-N2-C3-C4 -38°; C1-N2-C9-N10 -175° | 1.10 |
| 4 | C1-N2-C3-C4 102°; C1-N2-C9-N10 179° | 2.67 |
| 5 | C1-N2-C3-C4 168°; C1-N2-C9-N10 44° | 3.21 |

CN(c1ccccc1)[C@@H]1N[C@@H]2NCC[C@H]2S1

| conformer | shape | relative energy (kJ/mol) |
| --- | --- | --- |
| 1 | C1-N2-C3-C4 13°; C1-N2-C9-N10 61° | 0.00 |
| 2 | C1-N2-C3-C4 57°; C1-N2-C9-N10 58° | 3.38 |
| 3 | C1-N2-C3-C4 141°; C1-N2-C9-N10 51° | 3.60 |
| 4 | C1-N2-C3-C4 -12°; C1-N2-C9-N10 52° | 3.93 |
| 5 | C1-N2-C3-C4 137°; C1-N2-C9-N10 -172° | 10.56 |

CN(c1ccccc1)[C@@H]1N[C@H]2NCC[C@H]2S1

| conformer | shape | relative energy (kJ/mol) |
| --- | --- | --- |
| 1 | C1-N2-C3-C4 167°; C1-N2-C9-N10 48° | 0.00 |
| 2 | C1-N2-C3-C4 11°; C1-N2-C9-N10 62° | 3.41 |
| 3 | C1-N2-C3-C4 -38°; C1-N2-C9-N10 53° | 4.22 |
| 4 | C1-N2-C3-C4 -149°; C1-N2-C9-N10 -75° | 6.57 |
| 5 | C1-N2-C3-C4 -107°; C1-N2-C9-N10 -58° | 9.06 |

CN(c1ccccc1)[C@@H]1O[C@@H](CCO)S[C@@H]2CCC[C@@H]12

| conformer | shape | relative energy (kJ/mol) |
| --- | --- | --- |
| 1 | C1-N2-C3-C4 138°; C1-N2-C9-O10 -71°; O10-C11-C12-C13 -57°; C11-C12-C13-O14 -50°; C12-C13-O14-H35 70° | 0.00 |
| 2 | C1-N2-C3-C4 -14°; C1-N2-C9-O10 59°; O10-C11-C12-C13 47°; C11-C12-C13-O14 -78°; C12-C13-O14-H35 55°; hydrogen bond O14-H···O10 2.05 Å | 1.36 |
| 3 | C1-N2-C3-C4 36°; C1-N2-C9-O10 71°; O10-C11-C12-C13 -166°; C11-C12-C13-O14 60°; C12-C13-O14-H35 -174°; N2 on C9 equatorial; C12 on C11 axial; C17 on C16 equatorial; C19 on C20 equatorial | 1.41 |
| 4 | C1-N2-C3-C4 166°; C1-N2-C9-O10 60°; O10-C11-C12-C13 -180°; C11-C12-C13-O14 50°; C12-C13-O14-H35 -87°; N2 on C9 equatorial; C12 on C11 axial; C17 on C16 equatorial; C19 on C20 equatorial | 2.83 |
| 5 | C1-N2-C3-C4 13°; C1-N2-C9-O10 73°; O10-C11-C12-C13 -163°; C11-C12-C13-O14 179°; C12-C13-O14-H35 176°; N2 on C9 equatorial; C12 on C11 axial; C17 on C16 equatorial; C19 on C20 equatorial | 8.24 |

CN(c1ccccc1)[C@@H]1O[C@@H](CCO)S[C@@H]2CCC[C@H]12

| conformer | shape | relative energy (kJ/mol) |
| --- | --- | --- |
| 1 | C1-N2-C3-C4 14°; C1-N2-C9-O10 60°; O10-C11-C12-C13 -51°; C11-C12-C13-O14 75°; C12-C13-O14-H35 -67°; N2 on C9 equatorial; C12 on C11 axial; C17 on C16 equatorial; C19 on C20 axial; hydrogen bond O14-H···O10 2.21 Å | 0.00 |
| 2 | C1-N2-C3-C4 -7°; C1-N2-C9-O10 41°; O10-C11-C12-C13 -51°; C11-C12-C13-O14 77°; C12-C13-O14-H35 -47°; hydrogen bond O14-H···O10 1.98 Å | 7.12 |
| 3 | C1-N2-C3-C4 66°; C1-N2-C9-O10 51°; O10-C11-C12-C13 -51°; C11-C12-C13-O14 76°; C12-C13-O14-H35 -50°; hydrogen bond O14-H···O10 1.99 Å | 8.66 |
| 4 | C1-N2-C3-C4 -9°; C1-N2-C9-O10 47°; O10-C11-C12-C13 -50°; C11-C12-C13-O14 -177°; C12-C13-O14-H35 64°; N2 on C9 equatorial; C12 on C11 axial; C17 on C16 equatorial; C19 on C20 axial | 10.55 |
| 5 | C1-N2-C3-C4 168°; C1-N2-C9-O10 41°; O10-C11-C12-C13 -170°; C11-C12-C13-O14 55°; C12-C13-O14-H35 -97°; N2 on C9 equatorial; C12 on C11 axial; C17 on C16 equatorial; C19 on C20 axial | 14.04 |

CN(c1ccccc1)[C@@H]1O[C@@H](CCO)S[C@H]2CCC[C@@H]21

| conformer | shape | relative energy (kJ/mol) |
| --- | --- | --- |
| 1 | C1-N2-C3-C4 10°; C1-N2-C9-O10 97°; O10-C11-C12-C13 -60°; C11-C12-C13-O14 76°; C12-C13-O14-H35 -54°; N2 on C9 axial; C12 on C11 equatorial; C17 on C16 equatorial; C19 on C20 equatorial; hydrogen bond O14-H···O10 2.10 Å | 0.00 |
| 2 | C1-N2-C3-C4 11°; C1-N2-C9-O10 107°; O10-C11-C12-C13 58°; C11-C12-C13-O14 -71°; C12-C13-O14-H35 49°; N2 on C9 axial; C12 on C11 equatorial; C17 on C16 equatorial; C19 on C20 equatorial; hydrogen bond O14-H···O10 2.01 Å | 2.43 |
| 3 | C1-N2-C3-C4 104°; C1-N2-C9-O10 -54°; O10-C11-C12-C13 -63°; C11-C12-C13-O14 -61°; C12-C13-O14-H35 -63°; N2 on C9 axial; C12 on C11 equatorial; C17 on C16 equatorial; C19 on C20 equatorial | 3.31 |
| 4 | C1-N2-C3-C4 -74°; C1-N2-C9-O10 -53°; O10-C11-C12-C13 172°; C11-C12-C13-O14 51°; C12-C13-O14-H35 -78°; N2 on C9 axial; C12 on C11 equatorial; C17 on C16 equatorial; C19 on C20 equatorial | 4.61 |
| 5 | C1-N2-C3-C4 -170°; C1-N2-C9-O10 109°; O10-C11-C12-C13 51°; C11-C12-C13-O14 71°; C12-C13-O14-H35 -64°; N2 on C9 axial; C12 on C11 equatorial; C17 on C16 equatorial; C19 on C20 equatorial | 4.92 |